Computed conformers (gas phase, atoms numbered as in the SMILES, hydrogens last, ±0.4 kJ/mol):

CC(=O)Nc1c(Br)ncc(C)c1CC(C)C:

conformer	shape	ΔE (kJ/mol)
1	C1-C2-N4-C5 170°; C2-N4-C5-C6 -114°; C10-C12-C13-C14 -81°; C12-C13-C14-C15 171°	0.00
2	C1-C2-N4-C5 165°; C2-N4-C5-C6 -113°; C10-C12-C13-C14 -80°; C12-C13-C14-C15 171°	0.10
3	C1-C2-N4-C5 -12°; C2-N4-C5-C6 -82°; C10-C12-C13-C14 -104°; C12-C13-C14-C15 64°	8.53
4	C1-C2-N4-C5 166°; C2-N4-C5-C6 -112°; C10-C12-C13-C14 -94°; C12-C13-C14-C15 -63°	9.23

OC[C@H]1CSCS1:

conformer	shape	ΔE (kJ/mol)
1	H8-O1-C2-C3 -55°; O1-C2-C3-C4 -61°	0.00
2	H8-O1-C2-C3 -176°; O1-C2-C3-C4 66°	1.00
3	H8-O1-C2-C3 56°; O1-C2-C3-C4 -178°	1.04
4	H8-O1-C2-C3 -94°; O1-C2-C3-C4 60°	4.96
5	H8-O1-C2-C3 52°; O1-C2-C3-C4 -67°	6.47

O=C(O)/C=C/[C@H](O)Cl:

conformer	shape	ΔE (kJ/mol)
1	O1-C2-O3-H9 0°; O1-C2-C4-C5 2°; C4-C5-C6-O7 1°; C5-C6-O7-H13 179°	0.00
2	O1-C2-O3-H9 1°; O1-C2-C4-C5 -178°; C4-C5-C6-O7 0°; C5-C6-O7-H13 178°	1.42
3	O1-C2-O3-H9 0°; O1-C2-C4-C5 2°; C4-C5-C6-O7 -129°; C5-C6-O7-H13 -180°	2.91
4	O1-C2-O3-H9 0°; O1-C2-C4-C5 -179°; C4-C5-C6-O7 -129°; C5-C6-O7-H13 -180°	3.22
5	O1-C2-O3-H9 0°; O1-C2-C4-C5 -1°; C4-C5-C6-O7 136°; C5-C6-O7-H13 174°	5.60

O=C(O)/C=C\[C@H](O)Cl:

conformer	shape	ΔE (kJ/mol)
1	O1-C2-O3-H9 0°; O1-C2-C4-C5 -3°; C4-C5-C6-O7 32°; C5-C6-O7-H13 -47°; hydrogen bond O7-H···O1 1.72 Å	0.00
2	O1-C2-O3-H9 0°; O1-C2-C4-C5 -2°; C4-C5-C6-O7 -139°; C5-C6-O7-H13 175°	6.05
3	O1-C2-O3-H9 0°; O1-C2-C4-C5 13°; C4-C5-C6-O7 -76°; C5-C6-O7-H13 79°; hydrogen bond O7-H···O1 2.06 Å	12.27
4	O1-C2-O3-H9 0°; O1-C2-C4-C5 178°; C4-C5-C6-O7 -142°; C5-C6-O7-H13 178°	12.69
5	O1-C2-O3-H9 0°; O1-C2-C4-C5 -174°; C4-C5-C6-O7 35°; C5-C6-O7-H13 -53°	17.72